## Geometry, calculated (isolated molecules, Å, at the energy minimum)

### C#CCC[C@@](C)(OCC)[C@@H]1C[C@@H](C(C)=O)O[C@]1(Cl)C(F)(F)F, C15H20ClF3O3

42
C15H20ClF3O3
C 3.71 1.94 -0.91
C -0.20 -2.62 -0.19
H -1.69 2.19 1.89
C 2.28 2.29 -0.57
O -1.22 -3.61 1.69
F 1.77 -0.99 -2.21
O -0.58 -2.16 -1.50
C 0.61 -0.51 -2.64
C 0.32 1.39 1.66
F 0.77 0.77 -2.95
C 0.43 -1.42 0.50
H 0.85 2.34 1.79
H 4.19 1.43 -0.07
H -0.23 3.21 -0.18
C -0.50 -0.77 -1.59
H 3.74 1.27 -1.77
H 0.28 -1.48 1.58
H -1.61 2.12 -0.30
C -1.01 1.52 2.42
Cl -2.02 -0.14 -2.30
H 1.50 -1.36 0.28
C -2.75 -3.16 -0.09
H 0.50 -3.44 -0.33
H 4.28 2.84 -1.15
C 0.26 1.13 0.15
H 0.93 0.62 2.13
H 2.25 2.95 0.30
H -0.81 1.99 3.38
O 1.61 1.07 -0.31
C -0.32 -0.26 -0.14
H -0.45 2.20 -1.61
C -1.40 -3.17 0.57
H -2.62 -1.77 3.13
H -3.47 -3.63 0.56
C -1.68 0.24 2.68
H -2.69 -3.67 -1.05
H -1.34 -0.27 0.26
C -0.55 2.23 -0.53
C -2.20 -0.82 2.93
F 0.31 -1.15 -3.77
H -3.04 -2.13 -0.31
H 1.81 2.81 -1.41

Rotational constants (GHz): 0.328, 0.261, 0.194

### C#CCC[C@@](C)(OCC)[C@@H]1C[C@H](C(C)=O)O[C@]1(Cl)C(F)(F)F, C15H20ClF3O3

42
C15H20ClF3O3
C -1.08 4.12 -3.41
H 1.78 -2.41 -1.68
F -2.53 -0.68 2.67
C -1.25 2.64 -1.20
C -0.23 -1.65 -1.68
H -2.51 -1.10 0.27
H 3.31 -2.05 2.00
H 0.62 -3.40 -2.58
H 1.11 2.31 1.56
H 0.39 1.32 -1.68
H 2.58 0.70 2.33
O -0.01 -0.89 -0.50
C -1.27 -1.12 2.66
C -0.42 0.87 1.03
H 1.39 1.59 -0.03
H -2.73 -0.31 -1.29
H -2.29 2.57 -0.89
C -0.87 0.23 -0.30
C -0.29 0.01 2.31
C 1.03 1.40 0.97
H -2.95 0.60 0.20
H -1.00 4.71 -4.29
C 2.67 -0.55 0.63
H 1.93 -2.50 1.02
F -1.00 -1.63 3.86
H -1.25 -2.04 -1.69
C 1.87 0.29 1.61
H -1.11 1.68 1.24
C 2.89 -1.99 1.00
H -1.16 0.84 -2.34
H -0.09 -1.03 -2.57
O 0.95 -0.55 2.33
O 3.16 -0.03 -0.35
H 3.55 -2.46 0.28
F -1.19 -2.12 1.79
C 0.76 -2.79 -1.68
Cl -0.46 1.19 3.71
C -0.67 1.24 -1.45
C -2.35 -0.18 -0.27
H -0.71 3.14 -0.39
H 0.62 -3.42 -0.81
C -1.16 3.46 -2.40

Rotational constants (GHz): 0.314, 0.223, 0.192

### C#CCC[C@@](C)(OCC)[C@H]1C[C@@H](C(C)=O)O[C@@]1(Cl)C(F)(F)F, C15H20ClF3O3

42
C15H20ClF3O3
H 2.67 -2.90 -2.94
H -0.48 0.99 3.53
H -2.98 1.59 0.07
H -3.46 2.43 -2.22
F 2.71 0.66 -2.21
F 1.17 1.86 -1.33
H -1.92 1.75 -2.79
C 1.09 3.73 3.98
H -1.39 -0.81 2.46
C 0.30 1.42 2.91
C -1.81 -0.29 1.60
C 0.41 -0.63 0.52
C 1.63 -3.19 -2.92
C -2.72 1.64 -2.06
H 0.55 2.14 0.90
H 0.82 -0.89 1.50
H -2.53 0.44 1.96
C -0.71 0.39 0.77
O 2.16 -1.49 -0.80
H 1.71 -3.07 0.46
C -2.18 1.71 -0.66
H 1.45 -4.02 -3.61
C 1.31 -2.58 -0.43
C -0.22 1.65 1.48
C 1.66 -0.28 -0.32
C 1.54 0.61 -1.58
H -1.06 2.35 1.55
H -0.59 -1.74 -1.05
F 0.66 0.08 -2.44
C 0.74 2.68 3.51
H -2.34 -1.02 0.99
O -1.21 0.68 -0.53
H -0.63 -2.56 0.53
C -0.03 -1.94 -0.13
O 0.82 -4.72 -1.26
H 1.14 0.73 2.90
C 1.24 -3.61 -1.54
H -3.20 0.67 -2.23
Cl 2.91 0.51 0.71
H 1.41 4.65 4.40
H -1.71 2.69 -0.49
H 1.05 -2.32 -3.23

Rotational constants (GHz): 0.348, 0.201, 0.186